**Reaction thermochemistry (computed, gas phase, 298.15 K, from a machine-learned potential, ±3 kJ/mol)**

reaction	type	heat of reaction (kJ/mol)	ΔG (kJ/mol)	log10 K
COC(=O)CCCCC=O + hydrogen ([H][H]) -> COC(=O)CCCCCO	reverse of the loss of hydrogen from the alcohol	-75	-34	6.0
C=CCCCC(=O)OC + water (O) -> COC(=O)CCCCCO	reverse of the loss of water	-42	9	-1.6
methanol (CO) + O=C(O)CCCCCl -> COC(=O)CCCCCl + water (O)	reverse of the hydrolysis of the C(=O)-O bond	-20	-15	2.6
COC(=O)CCCC(Cl)Cl + hydrogen chloride (Cl) -> COC(=O)CCCCCl + chlorine (ClCl)	reverse of the chlorination of a saturated carbon	115	112	-19.6
COC(=O)CCC(Cl)CF + hydrogen chloride (Cl) -> COC(=O)CCCCF + chlorine (ClCl)	reverse of the chlorination of a saturated carbon	126	122	-21.4
methanol (CO) + O=C(O)CCCCF -> COC(=O)CCCCF + water (O)	reverse of the hydrolysis of the C(=O)-O bond	-20	-15	2.6
CCCCCNC(C)=O + methyl formate (COC=O) -> COC(=O)CCCCNC(C)=O + methane (C)	reverse of the exchange of groups with methane	-46	-32	5.5
CCCCNC(C)=O + methyl acetate (COC(C)=O) -> COC(=O)CCCCNC(C)=O + methane (C)	reverse of the exchange of groups with methane	-16	-1	0.1
CCCCCN[N+](=O)[O-] + methyl formate (COC=O) -> COC(=O)CCCCN[N+](=O)[O-] + methane (C)	reverse of the exchange of groups with methane	-44	-30	5.3
COC(=O)CCCC(Cl)N[N+](=O)[O-] + hydrogen chloride (Cl) -> COC(=O)CCCCN[N+](=O)[O-] + chlorine (ClCl)	reverse of the chlorination of a saturated carbon	122	124	-21.8
CCCCOC(C)=O + methyl acetate (COC(C)=O) -> COC(=O)CCCCOC(C)=O + methane (C)	reverse of the exchange of groups with methane	-13	6	-1.1
CCC(=O)OC + CCCOC(C)=O -> COC(=O)CCCCOC(C)=O + methane (C)	reverse of the exchange of groups with methane	-13	5	-0.9
COC(=O)CCC(Cl)CON=O + hydrogen chloride (Cl) -> COC(=O)CCCCON=O + chlorine (ClCl)	reverse of the chlorination of a saturated carbon	125	122	-21.4
methanol (CO) + O=NOCCCCC(=O)O -> COC(=O)CCCCON=O + water (O)	reverse of the hydrolysis of the C(=O)-O bond	-19	-11	1.9
CCCCCP(=O)(O)O + methyl formate (COC=O) -> COC(=O)CCCCP(=O)(O)O + methane (C)	reverse of the exchange of groups with methane	-43	-32	5.6